# Conformers, computed (isolated molecules, atoms numbered as in the SMILES, hydrogens last, ±0.1 kcal/mol)

## C=CC/C=N/CNC(C)=O

conformer: shape | energy above the lowest (kcal/mol)
- 1: C1-C2-C3-C4 116°; C2-C3-C4-N5 116°; C4-N5-C6-N7 -111°; N5-C6-N7-C8 79°; C6-N7-C8-C9 -171° | 0.00
- 2: C1-C2-C3-C4 116°; C2-C3-C4-N5 118°; C4-N5-C6-N7 114°; N5-C6-N7-C8 -79°; C6-N7-C8-C9 171° | 0.10
- 3: C1-C2-C3-C4 124°; C2-C3-C4-N5 -118°; C4-N5-C6-N7 -108°; N5-C6-N7-C8 80°; C6-N7-C8-C9 -171° | 0.41
- 4: C1-C2-C3-C4 -12°; C2-C3-C4-N5 120°; C4-N5-C6-N7 -110°; N5-C6-N7-C8 79°; C6-N7-C8-C9 -171° | 0.53
- 5: C1-C2-C3-C4 114°; C2-C3-C4-N5 113°; C4-N5-C6-N7 -137°; N5-C6-N7-C8 176°; C6-N7-C8-C9 177° | 1.49

## C=CC/C=N/CO

- 1: C1-C2-C3-C4 116°; C2-C3-C4-N5 117°; C4-N5-C6-O7 127°; N5-C6-O7-H16 47° | 0.00
- 2: C1-C2-C3-C4 -17°; C2-C3-C4-N5 117°; C4-N5-C6-O7 123°; N5-C6-O7-H16 49° | 0.39
- 3: C1-C2-C3-C4 121°; C2-C3-C4-N5 -124°; C4-N5-C6-O7 0°; N5-C6-O7-H16 -178° | 0.93
- 4: C1-C2-C3-C4 -17°; C2-C3-C4-N5 116°; C4-N5-C6-O7 178°; N5-C6-O7-H16 -6° | 2.00

## C=CC/C=N\CO

- 1: C1-C2-C3-C4 12°; C2-C3-C4-N5 -92°; C4-N5-C6-O7 161°; N5-C6-O7-H16 32° | 0.00
- 2: C1-C2-C3-C4 113°; C2-C3-C4-N5 112°; C4-N5-C6-O7 -166°; N5-C6-O7-H16 -26° | 0.28
- 3: C1-C2-C3-C4 116°; C2-C3-C4-N5 -83°; C4-N5-C6-O7 -160°; N5-C6-O7-H16 -32° | 0.36
- 4: C1-C2-C3-C4 -109°; C2-C3-C4-N5 -106°; C4-N5-C6-O7 64°; N5-C6-O7-H16 65° | 0.99
- 5: C1-C2-C3-C4 -13°; C2-C3-C4-N5 100°; C4-N5-C6-O7 78°; N5-C6-O7-H16 58° | 1.26

## C=CC/C=N/C[Si](C)(C)C

- 1: C1-C2-C3-C4 115°; C2-C3-C4-N5 116°; C4-N5-C6-Si7 111°; N5-C6-Si7-C8 61° | 0.00
- 2: C1-C2-C3-C4 114°; C2-C3-C4-N5 114°; C4-N5-C6-Si7 -112°; N5-C6-Si7-C8 -59° | 0.16
- 3: C1-C2-C3-C4 118°; C2-C3-C4-N5 -119°; C4-N5-C6-Si7 -109°; N5-C6-Si7-C8 59° | 0.38
- 4: C1-C2-C3-C4 -15°; C2-C3-C4-N5 117°; C4-N5-C6-Si7 -110°; N5-C6-Si7-C8 58° | 0.64

## C=CC/C=N/Cc1ccc(OC)cc1

- 1: C1-C2-C3-C4 116°; C2-C3-C4-N5 116°; C4-N5-C6-C7 121°; N5-C6-C7-C8 53°; C9-C10-O11-C12 178° | 0.00
- 2: C1-C2-C3-C4 114°; C2-C3-C4-N5 117°; C4-N5-C6-C7 117°; N5-C6-C7-C8 -74°; C9-C10-O11-C12 179° | 0.13
- 3: C1-C2-C3-C4 -115°; C2-C3-C4-N5 -121°; C4-N5-C6-C7 -128°; N5-C6-C7-C8 148°; C9-C10-O11-C12 180° | 0.23
- 4: C1-C2-C3-C4 -114°; C2-C3-C4-N5 -117°; C4-N5-C6-C7 123°; N5-C6-C7-C8 7°; C9-C10-O11-C12 1° | 0.31
- 5: C1-C2-C3-C4 15°; C2-C3-C4-N5 -112°; C4-N5-C6-C7 -116°; N5-C6-C7-C8 -56°; C9-C10-O11-C12 179° | 0.35

## C=CC/C=N\Cc1ccc(OC)cc1

- 1: C1-C2-C3-C4 -111°; C2-C3-C4-N5 -103°; C4-N5-C6-C7 72°; N5-C6-C7-C8 46°; C9-C10-O11-C12 180° | 0.00
- 2: C1-C2-C3-C4 8°; C2-C3-C4-N5 -81°; C4-N5-C6-C7 123°; N5-C6-C7-C8 48°; C9-C10-O11-C12 0° | 0.14
- 3: C1-C2-C3-C4 113°; C2-C3-C4-N5 100°; C4-N5-C6-C7 84°; N5-C6-C7-C8 38°; C9-C10-O11-C12 180° | 1.00
- 4: C1-C2-C3-C4 113°; C2-C3-C4-N5 100°; C4-N5-C6-C7 86°; N5-C6-C7-C8 39°; C9-C10-O11-C12 1° | 1.02